# Calculated bond dissociation enthalpy by substituent (isolated molecules, 298.15 K, from a machine-learned potential, ±0.5 kcal/mol)

substituent	molecule	product	bond dissociation enthalpy (kcal/mol)
methyl	Cc1cccc(CCC#N)c1	Cc1c[c]cc(CCC#N)c1 + [H]	112.6
methylthio	CSc1cccc(CCC#N)c1	CSc1c[c]cc(CCC#N)c1 + [H]	112.6
acetamido	CC(=O)Nc1cccc(CCC#N)c1	CC(=O)Nc1c[c]cc(CCC#N)c1 + [H]	112.7
methylsulfonyl	CS(=O)(=O)c1cccc(CCC#N)c1	CS(=O)(=O)c1c[c]cc(CCC#N)c1 + [H]	113.2
formyl	N#CCCc1cccc(C=O)c1	N#CCCc1c[c]cc(C=O)c1 + [H]	113.3

substituent	molecule	product	bond dissociation enthalpy (kcal/mol)
H	methylthiobenzene, CSc1ccccc1	CSc1cc[c]cc1 + [H]	112.5
methylthio	CSc1cccc(SC)c1	CSc1[c]ccc(SC)c1 + [H]	112.9
amino	CSc1cccc(N)c1	CSc1cc[c]c(N)c1 + [H]	113.5
methoxycarbonyl	COC(=O)c1cccc(SC)c1	COC(=O)c1[c]ccc(SC)c1 + [H]	114.4
methylsulfonyl	CSc1cccc(S(C)(=O)=O)c1	CSc1cc[c]c(S(C)(=O)=O)c1 + [H]	115.1

substituent	molecule	product	bond dissociation enthalpy (kcal/mol)
ethyl	CCc1cnc(CC)cn1	CCc1[c]nc(CC)cn1 + [H]	106.5
acetyl	CCc1cnc(C(C)=O)cn1	CCc1[c]nc(C(C)=O)cn1 + [H]	107.3
trifluoromethyl	CCc1cnc(C(F)(F)F)cn1	CCc1[c]nc(C(F)(F)F)cn1 + [H]	107.8
methylsulfonyl	CCc1cnc(S(C)(=O)=O)cn1	CCc1[c]nc(S(C)(=O)=O)cn1 + [H]	108.1
nitro	CCc1cnc([N+](=O)[O-])cn1	CCc1[c]nc([N+](=O)[O-])cn1 + [H]	108.6